## Calculated conformers (gas phase, atoms numbered as in the SMILES, hydrogens last, from a machine-learned potential, ±0.004 eV)

### C1CCO[C@H]2[C@H](CC1)CCC[C@H]1CSC[C@H]12

| conformer | shape | relative energy (eV) |
| --- | --- | --- |
| 1 | differs in other angles | 0.000 |
| 2 | differs in other angles | 0.030 |
| 3 | differs in other angles | 0.044 |
| 4 | differs in other angles | 0.086 |
| 5 | differs in other angles | 0.245 |

### C1CCO[C@H]2[C@H](CC1)CCC[C@H]1CSC[C@@H]12

| conformer | shape | relative energy (eV) |
| --- | --- | --- |
| 1 | differs in other angles | 0.000 |
| 2 | differs in other angles | 0.011 |
| 3 | differs in other angles | 0.074 |
| 4 | differs in other angles | 0.085 |
| 5 | differs in other angles | 0.113 |

### C1CCO[C@H]2[C@H](CC1)CCC[C@@H]1CSC[C@H]12

| conformer | shape | relative energy (eV) |
| --- | --- | --- |
| 1 | differs in other angles | 0.000 |
| 2 | differs in other angles | 0.104 |
| 3 | differs in other angles | 0.134 |
| 4 | differs in other angles | 0.179 |
| 5 | differs in other angles | 0.235 |

### C1CCO[C@H]2[C@@H](CC1)CCC[C@H]1CSC[C@H]12

| conformer | shape | relative energy (eV) |
| --- | --- | --- |
| 1 | differs in other angles | 0.000 |
| 2 | differs in other angles | 0.035 |
| 3 | differs in other angles | 0.063 |
| 4 | differs in other angles | 0.122 |
| 5 | differs in other angles | 0.238 |

### CCCN(C=O)CS

| conformer | shape | relative energy (eV) |
| --- | --- | --- |
| 1 | C1-C2-C3-N4 -64°; C2-C3-N4-C5 118°; C3-N4-C5-O6 169°; C3-N4-C7-S8 -82°; N4-C7-S8-H19 -71° | 0.000 |
| 2 | C1-C2-C3-N4 177°; C2-C3-N4-C5 120°; C3-N4-C5-O6 168°; C3-N4-C7-S8 -82°; N4-C7-S8-H19 -71° | 0.012 |
| 3 | C1-C2-C3-N4 -179°; C2-C3-N4-C5 -105°; C3-N4-C5-O6 174°; C3-N4-C7-S8 -97°; N4-C7-S8-H19 -70° | 0.028 |
| 4 | C1-C2-C3-N4 -59°; C2-C3-N4-C5 -99°; C3-N4-C5-O6 -170°; C3-N4-C7-S8 83°; N4-C7-S8-H19 70° | 0.049 |
| 5 | C1-C2-C3-N4 59°; C2-C3-N4-C5 -122°; C3-N4-C5-O6 -176°; C3-N4-C7-S8 66°; N4-C7-S8-H19 -83° | 0.063 |

### NC(=O)CC(=O)O/N=C/Cc1ccccc1

| conformer | shape | relative energy (eV) |
| --- | --- | --- |
| 1 | H17-N1-C2-O3 -170°; N1-C2-C4-C5 -34°; C2-C4-C5-O6 37°; C4-C5-O7-N8 -174°; C5-O7-N8-C9 -171°; hydrogen bond N1-H···O6 2.01 Å | 0.000 |
| 2 | H17-N1-C2-O3 6°; N1-C2-C4-C5 32°; C2-C4-C5-O6 -36°; C4-C5-O7-N8 176°; C5-O7-N8-C9 176°; hydrogen bond N1-H···O6 2.00 Å | 0.002 |
| 3 | H17-N1-C2-O3 -169°; N1-C2-C4-C5 -38°; C2-C4-C5-O6 45°; C4-C5-O7-N8 -175°; C5-O7-N8-C9 -165°; hydrogen bond N1-H···O6 2.04 Å | 0.002 |
| 4 | H17-N1-C2-O3 171°; N1-C2-C4-C5 32°; C2-C4-C5-O6 -37°; C4-C5-O7-N8 178°; C5-O7-N8-C9 -179°; hydrogen bond N1-H···O6 2.01 Å | 0.002 |
| 5 | H17-N1-C2-O3 175°; N1-C2-C4-C5 8°; C2-C4-C5-O6 -3°; C4-C5-O7-N8 3°; C5-O7-N8-C9 -177°; hydrogen bond N1-H···O6 1.94 Å | 0.034 |